Calculated conformers (isolated molecules, atoms numbered as in the SMILES, hydrogens last, ±0.4 kJ/mol):

**C=C(N)C1(N(C)C)CCNCC1**

conformer: shape, relative energy (kJ/mol)
1: C1-C2-N3-H15 16°; C1-C2-C4-N5 -123°; C2-C4-N5-C6 68°; C2 on C4 axial; N5 on C4 equatorial, 0.0
2: C1-C2-N3-H15 -141°; C1-C2-C4-N5 -86°; C2-C4-N5-C6 -59°; C2 on C4 axial; N5 on C4 equatorial, 10.0
3: C1-C2-N3-H15 -16°; C1-C2-C4-N5 130°; C2-C4-N5-C6 151°; C2 on C4 equatorial; N5 on C4 axial, 13.3
4: C1-C2-N3-H15 -17°; C1-C2-C4-N5 131°; C2-C4-N5-C6 -68°, 17.9
5: C1-C2-N3-H15 148°; C1-C2-C4-N5 -136°; C2-C4-N5-C6 69°, 20.5

**C=C(N)[C@]12C[C@H]([C@H](CC=O)N(C)CC=O)[C@H](O)CC[C@@H]1COCO2**

1: C1-C2-N3-H27 148°; C1-C2-C4-C5 -113°; C5-C6-C7-C8 64°; C6-C7-C8-C9 65°; C7-C8-C9-O10 -124°; hydrogen bond N3-H···O17 2.17 Å; hydrogen bond O17-H···N11 2.27 Å; hydrogen bond O17-H···O15 2.21 Å, 0.0
2: C1-C2-N3-H27 -153°; C1-C2-C4-C5 39°; C5-C6-C7-C8 -165°; C6-C7-C8-C9 86°; C7-C8-C9-O10 -127°, 11.0
3: C1-C2-N3-H27 -168°; C1-C2-C4-C5 88°; C5-C6-C7-C8 -61°; C6-C7-C8-C9 -82°; C7-C8-C9-O10 178°, 25.3
4: C1-C2-N3-H27 -10°; C1-C2-C4-C5 -70°; C5-C6-C7-C8 179°; C6-C7-C8-C9 -57°; C7-C8-C9-O10 -141°; C2 on C4 axial; C5 on C4 equatorial; C19 on C20 equatorial, 25.4
5: C1-C2-N3-H27 138°; C1-C2-C4-C5 -68°; C5-C6-C7-C8 169°; C6-C7-C8-C9 91°; C7-C8-C9-O10 27°; C2 on C4 axial; C5 on C4 equatorial; C19 on C20 equatorial, 26.8

**C=C(N)[C@]12C[C@H]([C@H](CC=O)N(C)CC=O)[C@@H](O)CC[C@H]1COCO2**

1: C1-C2-N3-H27 -23°; C1-C2-C4-C5 97°; C5-C6-C7-C8 -173°; C6-C7-C8-C9 88°; C7-C8-C9-O10 -114°; C2 on C4 axial; C5 on C4 equatorial; C19 on C20 axial; hydrogen bond O17-H···O10 1.95 Å, 0.0
2: C1-C2-N3-H27 15°; C1-C2-C4-C5 -95°; C5-C6-C7-C8 -78°; C6-C7-C8-C9 59°; C7-C8-C9-O10 -119°; C2 on C4 axial; C5 on C4 equatorial; C19 on C20 axial; hydrogen bond O17-H···N11 1.98 Å, 10.1
3: C1-C2-N3-H27 155°; C1-C2-C4-C5 104°; C5-C6-C7-C8 -168°; C6-C7-C8-C9 83°; C7-C8-C9-O10 -151°; C2 on C4 axial; C5 on C4 equatorial; C19 on C20 axial, 17.7
4: C1-C2-N3-H27 140°; C1-C2-C4-C5 -93°; C5-C6-C7-C8 53°; C6-C7-C8-C9 155°; C7-C8-C9-O10 -141°; C2 on C4 axial; C5 on C4 equatorial; C19 on C20 axial, 25.1
5: C1-C2-N3-H27 -9°; C1-C2-C4-C5 -91°; C5-C6-C7-C8 -175°; C6-C7-C8-C9 89°; C7-C8-C9-O10 -118°; C2 on C4 axial; C5 on C4 equatorial; C19 on C20 axial; hydrogen bond O17-H···O10 1.94 Å, 28.8